Distorted molecules: calculated positions (Å) and forces (kcal/mol/Å, ±0.2); atoms in the order of the SMILES, hydrogens last

CC(C)(C)COC(=N)CCCl:

Energy above the relaxed shape: 152.1 kcal/mol

| atom | x (Å) | y (Å) | z (Å) | Fx (kcal/mol/Å) | Fy (kcal/mol/Å) | Fz (kcal/mol/Å) |
| --- | --- | --- | --- | --- | --- | --- |
| C1 | 1.590 | 1.495 | -1.961 | 241.3 | 69.0 | -343.3 |
| C2 | 1.260 | 0.935 | -0.918 | -167.9 | -107.3 | 399.8 |
| C3 | 2.016 | -0.179 | -0.256 | 77.6 | 99.5 | 82.1 |
| C4 | 1.137 | 2.142 | 0.313 | -134.7 | -17.9 | -155.8 |
| C5 | -0.168 | 0.403 | -1.026 | -34.1 | 99.6 | 110.9 |
| O6 | -0.765 | 0.099 | 0.324 | -19.7 | -46.4 | -28.4 |
| C7 | -1.965 | -0.681 | 0.222 | 72.0 | 6.8 | 62.2 |
| N8 | -2.532 | -0.881 | -0.857 | 38.2 | 41.0 | -40.9 |
| C9 | -2.283 | -1.282 | 1.620 | -34.0 | -10.1 | -26.7 |
| C10 | -1.169 | -2.259 | 2.224 | 31.5 | 152.7 | -109.3 |
| Cl11 | -0.743 | -3.559 | 1.238 | 5.3 | -31.4 | -23.8 |
| H12 | 1.718 | 0.568 | -2.852 | -7.8 | 60.0 | 40.0 |
| H13 | 1.010 | 2.238 | -2.344 | -40.7 | 43.8 | -25.3 |
| H14 | 2.773 | 1.979 | -1.959 | -69.5 | -29.7 | 1.8 |
| H15 | 2.169 | -0.943 | -0.929 | 15.0 | -50.1 | -20.0 |
| H16 | 3.040 | 0.420 | 0.100 | -36.7 | -44.4 | -35.8 |
| H17 | 1.725 | -0.362 | 0.824 | -13.9 | -13.4 | -41.6 |
| H18 | 0.424 | 2.923 | -0.284 | 41.8 | -31.8 | 44.5 |
| H19 | 2.041 | 2.438 | 0.433 | 134.6 | 57.2 | 13.8 |
| H20 | 0.732 | 1.856 | 1.197 | -34.9 | -26.6 | 52.9 |
| H21 | -0.190 | -0.336 | -1.641 | -3.2 | -125.5 | -77.6 |
| H22 | -0.963 | 1.029 | -1.357 | 3.5 | 32.9 | -22.6 |
| H23 | -3.331 | -1.398 | -0.774 | -54.4 | -40.6 | 7.3 |
| H24 | -2.560 | -0.387 | 2.237 | 16.6 | -23.6 | 2.9 |
| H25 | -3.250 | -1.864 | 1.483 | 25.0 | 13.9 | 4.3 |
| H26 | -1.492 | -2.508 | 3.097 | -38.5 | -45.1 | 123.3 |
| H27 | -0.320 | -1.508 | 2.294 | -12.2 | -32.5 | 5.3 |

CC(=O)N/C=C\C=C\CCO:

Energy above the relaxed shape: 6.9 kcal/mol

| atom | x (Å) | y (Å) | z (Å) | Fx (kcal/mol/Å) | Fy (kcal/mol/Å) | Fz (kcal/mol/Å) |
| --- | --- | --- | --- | --- | --- | --- |
| C1 | 1.619 | -0.813 | -2.562 | 0.0 | -0.4 | 0.1 |
| C2 | 2.043 | -1.337 | -1.213 | -0.4 | 0.9 | -0.6 |
| O3 | 2.927 | -2.161 | -1.083 | 0.7 | -0.8 | 0.1 |
| N4 | 1.366 | -0.801 | -0.151 | -0.2 | -0.2 | 0.1 |
| C5 | 1.694 | -1.110 | 1.166 | 0.1 | 0.4 | 0.9 |
| C6 | 1.079 | -0.584 | 2.236 | 0.6 | 0.1 | -0.8 |
| C7 | -0.035 | 0.366 | 2.118 | 0.1 | -0.4 | -0.2 |
| C8 | -1.137 | 0.113 | 1.406 | 3.9 | -1.8 | 11.5 |
| C9 | -2.184 | 1.121 | 1.065 | 12.8 | -13.4 | 15.9 |
| C10 | -2.281 | 1.125 | -0.417 | -68.4 | 92.0 | -30.9 |
| O11 | -1.060 | 1.423 | -1.021 | 28.4 | -8.0 | -1.1 |
| H12 | 1.564 | -1.647 | -3.256 | 0.0 | 0.3 | 0.1 |
| H13 | 0.664 | -0.294 | -2.525 | 0.1 | 0.1 | 0.0 |
| H14 | 2.384 | -0.126 | -2.921 | -0.1 | -0.1 | 0.0 |
| H15 | 0.652 | -0.108 | -0.324 | 0.2 | 0.1 | -0.2 |
| H16 | 2.523 | -1.795 | 1.250 | 0.0 | -0.2 | -0.1 |
| H17 | 1.469 | -0.831 | 3.213 | 0.0 | 0.0 | -0.1 |
| H18 | 0.079 | 1.339 | 2.587 | -0.2 | -0.5 | -0.1 |
| H19 | -1.255 | -0.876 | 0.969 | -0.3 | 0.2 | 0.0 |
| H20 | -3.153 | 0.849 | 1.489 | -0.1 | -0.1 | -2.7 |
| H21 | -1.905 | 2.098 | 1.462 | -0.3 | -0.3 | -3.4 |
| H22 | -3.026 | 2.023 | -0.703 | 28.1 | -40.4 | 13.1 |
| H23 | -2.772 | 0.272 | -0.821 | -0.4 | -25.9 | -4.4 |
| H24 | -1.183 | 1.671 | -1.939 | -4.5 | -1.4 | 2.9 |

Cc1ccc(COC(=S)C[S@@](C)=O)cc1:

Energy above the relaxed shape: 57.8 kcal/mol

| atom | x (Å) | y (Å) | z (Å) | Fx (kcal/mol/Å) | Fy (kcal/mol/Å) | Fz (kcal/mol/Å) |
| --- | --- | --- | --- | --- | --- | --- |
| C1 | -4.385 | 1.667 | 1.756 | 52.2 | -214.8 | 191.7 |
| C2 | -3.180 | 0.746 | 1.368 | -50.0 | -12.9 | 40.1 |
| C3 | -2.301 | 1.241 | 0.494 | 7.7 | 23.3 | -29.5 |
| C4 | -1.259 | 0.522 | 0.041 | 111.0 | 7.4 | -46.2 |
| C5 | -0.948 | -0.692 | 0.587 | 19.9 | -59.2 | -0.1 |
| C6 | 0.213 | -1.575 | 0.225 | 19.8 | 108.9 | -122.2 |
| O7 | 1.475 | -0.664 | 0.319 | -36.1 | -49.5 | -19.9 |
| C8 | 2.529 | -1.071 | -0.412 | -9.3 | 17.3 | 56.1 |
| S9 | 2.814 | -2.506 | -1.078 | -3.9 | -17.9 | -16.0 |
| C10 | 3.508 | 0.013 | -0.277 | 55.0 | -1.6 | -57.6 |
| S11 | 3.201 | 1.232 | -1.688 | 19.9 | 25.7 | 42.1 |
| C12 | 3.709 | 0.247 | -3.062 | 0.0 | 17.3 | 17.2 |
| O13 | 1.748 | 1.453 | -1.707 | -12.6 | -3.9 | -12.8 |
| C14 | -1.837 | -1.288 | 1.441 | -21.3 | -19.7 | 44.1 |
| C15 | -2.924 | -0.569 | 1.855 | -64.6 | 29.2 | 23.5 |
| H16 | -5.222 | 0.900 | 2.175 | 34.9 | 44.8 | -28.6 |
| H17 | -4.696 | 2.205 | 1.080 | -71.3 | 121.8 | -160.1 |
| H18 | -4.128 | 2.210 | 2.647 | 4.8 | 12.8 | 5.8 |
| H19 | -2.407 | 2.199 | 0.090 | -9.1 | 32.0 | -10.1 |
| H20 | -0.415 | 0.955 | -0.649 | -45.6 | -13.1 | 26.3 |
| H21 | 0.365 | -2.443 | 0.699 | 11.1 | -64.8 | 56.0 |
| H22 | 0.169 | -1.871 | -0.914 | 2.3 | 15.1 | 46.7 |
| H23 | 3.449 | 0.558 | 0.627 | -9.8 | 14.3 | 17.6 |
| H24 | 4.579 | -0.307 | -0.437 | -27.5 | 2.4 | 4.0 |
| H25 | 3.562 | 0.869 | -3.915 | -5.0 | 3.0 | -16.2 |
| H26 | 3.124 | -0.605 | -2.983 | -27.5 | -39.4 | -15.8 |
| H27 | 4.725 | -0.030 | -2.934 | 23.1 | -1.0 | 1.8 |
| H28 | -1.740 | -2.277 | 1.940 | 10.7 | 16.4 | -18.3 |
| H29 | -3.666 | -0.981 | 2.593 | 21.2 | 5.9 | -19.6 |

CN(Cc1ccncc1)C(=O)CC(=O)O:

Energy above the relaxed shape: 11.5 kcal/mol

| atom | x (Å) | y (Å) | z (Å) | Fx (kcal/mol/Å) | Fy (kcal/mol/Å) | Fz (kcal/mol/Å) |
| --- | --- | --- | --- | --- | --- | --- |
| C1 | -0.528 | -1.341 | -1.323 | 32.0 | -18.7 | -46.5 |
| N2 | -0.192 | -1.004 | 0.012 | 15.8 | 5.8 | 21.6 |
| C3 | 1.240 | -0.776 | 0.293 | -23.4 | -3.9 | -16.6 |
| C4 | 1.677 | 0.536 | -0.268 | 45.8 | -15.9 | -25.3 |
| C5 | 1.166 | 1.737 | 0.125 | -39.6 | -0.3 | 20.3 |
| C6 | 1.581 | 2.909 | -0.460 | 12.9 | 26.4 | 1.5 |
| N7 | 2.547 | 2.964 | -1.360 | 17.6 | -17.1 | -14.6 |
| C8 | 3.121 | 1.773 | -1.720 | 5.0 | 48.8 | -10.4 |
| C9 | 2.739 | 0.570 | -1.217 | -28.1 | -2.6 | 17.8 |
| C10 | -1.080 | -0.763 | 0.988 | -6.2 | -4.0 | 21.0 |
| O11 | -0.741 | -0.338 | 2.109 | 1.0 | -5.7 | -21.6 |
| C12 | -2.539 | -1.084 | 0.686 | 1.3 | 67.7 | -19.3 |
| C13 | -3.531 | -1.046 | 1.806 | -25.0 | 6.4 | 49.9 |
| O14 | -4.671 | -1.414 | 1.661 | 16.8 | 3.2 | -7.5 |
| O15 | -3.115 | -0.561 | 3.017 | -55.6 | -21.9 | -30.3 |
| H16 | -0.177 | -2.385 | -1.598 | -9.8 | 23.8 | 10.0 |
| H17 | -1.577 | -1.277 | -1.513 | -11.3 | 1.4 | -1.8 |
| H18 | 0.004 | -0.654 | -2.043 | -13.4 | -12.2 | 17.3 |
| H19 | 1.352 | -0.790 | 1.343 | 1.5 | 0.9 | 26.1 |
| H20 | 1.797 | -1.623 | -0.107 | 1.0 | 3.6 | -5.5 |
| H21 | 0.350 | 1.789 | 0.846 | 5.8 | -3.6 | -0.3 |
| H22 | 1.187 | 3.884 | -0.130 | 0.4 | -14.2 | -5.6 |
| H23 | 3.932 | 1.873 | -2.459 | -11.1 | -4.3 | 9.6 |
| H24 | 3.214 | -0.307 | -1.586 | 4.3 | -15.6 | 0.0 |
| H25 | -2.910 | -0.300 | -0.072 | 10.6 | -22.4 | 25.3 |
| H26 | -2.667 | -1.986 | 0.190 | -1.7 | -40.0 | -18.5 |
| H27 | -2.195 | -0.425 | 2.904 | 53.6 | 14.3 | 3.7 |

Nc1ccc(CSCB(O)O)cc1:

Energy above the relaxed shape: 12.7 kcal/mol

| atom | x (Å) | y (Å) | z (Å) | Fx (kcal/mol/Å) | Fy (kcal/mol/Å) | Fz (kcal/mol/Å) |
| --- | --- | --- | --- | --- | --- | --- |
| N1 | 2.514 | -0.047 | 2.615 | 0.2 | 0.3 | -0.1 |
| C2 | 1.912 | -0.047 | 1.355 | -0.5 | 0.5 | -1.1 |
| C3 | 1.228 | -1.170 | 0.892 | -2.3 | -5.4 | -0.7 |
| C4 | 0.576 | -1.140 | -0.335 | -40.4 | -69.0 | -25.5 |
| C5 | 0.583 | 0.004 | -1.128 | -3.6 | -4.6 | -3.3 |
| C6 | -0.183 | 0.058 | -2.412 | 0.3 | 0.7 | -1.1 |
| S7 | -1.796 | 0.889 | -2.277 | 0.0 | 0.2 | 0.0 |
| C8 | -2.614 | -0.210 | -1.094 | -0.7 | -0.5 | -0.4 |
| B9 | -2.247 | 0.042 | 0.425 | 0.1 | -0.2 | 0.1 |
| O10 | -1.738 | 1.221 | 0.868 | 0.2 | 0.2 | -0.7 |
| O11 | -2.541 | -0.939 | 1.323 | -0.2 | 0.1 | -0.7 |
| C12 | 1.276 | 1.122 | -0.661 | 0.4 | -0.5 | 1.3 |
| C13 | 1.931 | 1.102 | 0.559 | 0.6 | 0.7 | 0.3 |
| H14 | 2.787 | -0.958 | 2.944 | 0.0 | -0.4 | 0.1 |
| H15 | 3.265 | 0.616 | 2.715 | -0.3 | -0.2 | -0.1 |
| H16 | 1.201 | -2.068 | 1.496 | 0.1 | 0.5 | 0.0 |
| H17 | -0.056 | -2.201 | -0.742 | 46.3 | 78.1 | 29.8 |
| H18 | -0.356 | -0.944 | -2.804 | 0.2 | -0.1 | 0.4 |
| H19 | 0.354 | 0.628 | -3.171 | -0.2 | 0.1 | 0.3 |
| H20 | -2.466 | -1.247 | -1.398 | 0.0 | 0.4 | 0.2 |
| H21 | -3.683 | -0.010 | -1.219 | 0.5 | 0.0 | 0.1 |
| H22 | -1.505 | 1.788 | 0.124 | -0.3 | -0.5 | 0.6 |
| H23 | -2.303 | -0.677 | 2.215 | 0.1 | 0.3 | 0.7 |
| H24 | 1.292 | 2.025 | -1.258 | -0.1 | -0.3 | -0.2 |
| H25 | 2.459 | 1.982 | 0.905 | -0.2 | -0.3 | -0.1 |

CC(=O)C(=O)Cc1ccc(C)cc1:

Energy above the relaxed shape: 16.0 kcal/mol

| atom | x (Å) | y (Å) | z (Å) | Fx (kcal/mol/Å) | Fy (kcal/mol/Å) | Fz (kcal/mol/Å) |
| --- | --- | --- | --- | --- | --- | --- |
| C1 | 1.124 | -2.013 | 3.084 | -0.3 | -0.6 | 0.0 |
| C2 | -0.078 | -1.854 | 2.205 | 0.0 | 0.3 | 0.6 |
| O3 | -1.130 | -1.377 | 2.568 | 0.3 | -0.2 | -0.2 |
| C4 | 0.059 | -2.369 | 0.762 | -1.0 | 0.0 | -0.9 |
| O5 | 0.990 | -3.087 | 0.476 | 0.8 | -0.4 | 0.2 |
| C6 | -0.986 | -1.910 | -0.223 | 2.4 | -5.1 | -2.5 |
| C7 | -0.658 | -0.497 | -0.647 | -37.2 | 20.1 | 37.5 |
| C8 | -1.366 | 0.581 | 0.041 | 180.5 | 40.3 | -185.4 |
| C9 | -0.936 | 1.893 | -0.431 | -32.0 | -34.3 | 33.7 |
| C10 | 0.032 | 2.126 | -1.405 | -3.3 | -8.6 | 3.5 |
| C11 | 0.372 | 3.525 | -1.838 | -1.0 | 0.1 | 0.9 |
| C12 | 0.658 | 1.025 | -1.988 | 0.8 | 0.8 | -1.1 |
| C13 | 0.321 | -0.270 | -1.615 | -6.4 | 6.0 | 6.5 |
| H14 | 1.408 | -3.063 | 3.133 | -0.1 | 0.4 | -0.1 |
| H15 | 1.968 | -1.482 | 2.645 | 0.1 | 0.2 | 0.0 |
| H16 | 0.901 | -1.627 | 4.073 | 0.1 | 0.0 | 0.1 |
| H17 | -1.967 | -1.940 | 0.248 | 0.4 | -0.1 | -0.4 |
| H18 | -0.957 | -2.586 | -1.074 | -0.2 | -1.0 | 0.5 |
| H19 | -2.021 | 0.438 | 0.716 | -104.2 | -22.7 | 107.6 |
| H20 | -1.429 | 2.734 | 0.041 | 1.7 | 5.3 | -1.9 |
| H21 | -0.272 | 3.843 | -2.659 | 0.1 | 0.0 | 0.1 |
| H22 | 0.239 | 4.231 | -1.020 | 0.0 | 0.1 | -0.1 |
| H23 | 1.403 | 3.590 | -2.182 | -0.2 | -0.4 | 0.1 |
| H24 | 1.418 | 1.182 | -2.743 | -0.1 | -0.1 | 0.2 |
| H25 | 0.821 | -1.113 | -2.075 | -1.2 | -0.3 | 1.2 |